Enthalpies of homolysis of CCC1CC(=O)N(C(C)=O)C1, computed (gas phase, 298.15 K, ±0.5 kcal/mol)

| bond | radicals formed | enthalpy of homolysis (kcal/mol) |
| --- | --- | --- |
| C-C | methyl radical, [CH3] + [CH2]C1CC(=O)N(C(C)=O)C1 | 90.5 |
| C-C | ethyl radical, [CH2]C + CC(=O)N1C[CH]CC1=O | 87.5 |
| C-N | CCC1C[N]C(=O)C1 + acetyl radical, C[C]=O | 99.8 |
| C-C | CCC1CC(=O)N([C]=O)C1 + methyl radical, [CH3] | 91.0 |
| C-H | [CH2]CC1CC(=O)N(C(C)=O)C1 + hydrogen atom, [H] | 101.6 |
| C-H | C[CH]C1CC(=O)N(C(C)=O)C1 + hydrogen atom, [H] | 99.2 |
| C-H | CC[C]1CC(=O)N(C(C)=O)C1 + hydrogen atom, [H] | 96.7 |
| C-H | CCC1[CH]C(=O)N(C(C)=O)C1 + hydrogen atom, [H] | 94.6 |
| C-H | [CH2]C(=O)N1CC(CC)CC1=O + hydrogen atom, [H] | 97.7 |
| C-H | CCC1[CH]N(C(C)=O)C(=O)C1 + hydrogen atom, [H] | 95.2 |